**Molecules in contact, calculated (isolated molecules, best geometry found, against the relaxed molecules far apart, machine-learned potential, ±0.4 kJ/mol)**

pair: energy gained on contact (kJ/mol) | closest contact
- O=C=CCCF with c1ccoc1: 18 | O···H 2.65 Å
- CP(C)CC=O with Nc1ccccc1: 30 | O···H 2.17 Å
- CSC(=O)CO with N#Cc1ccccc1: 27 | H···N 2.51 Å
- CC(=C=O)C[SiH3] with CC: 10 | H···H 2.48 Å
- CCCCN=O with C#C: 14 | N···H 2.44 Å
- C=C/C=C/CS with c1ccccc1: 20 | H···H 2.75 Å